## Proton affinities of CCc1cc(C(C)=O)ccn1 (calculated, isolated molecules, 298.15 K, ±0.5 kcal/mol)

ion formed	atom	proton affinity (kcal/mol)
CCc1cc(C(C)=O)cc[nH+]1	N	224.4
CCc1cc(C(C)=[OH+])ccn1	O	197.7